## Electron affinities of radicals (computed, gas phase, 298.15 K, ±0.6 kcal/mol)

radical: anion, electron affinity (kcal/mol)
- NC(C(=O)O[CH]C=O)[N+](=O)[O-]: NC(C(=O)O[CH-]C=O)[N+](=O)[O-], 56.6
- [CH2]C(=O)OCC(O)(C#N)c1ccc(C)cc1: [CH2-]C(=O)OCC(O)(C#N)c1ccc(C)cc1, 64.0
- CC(=O)OCC([O])(C#N)c1ccc(C)cc1: CC(=O)OCC([O-])(C#N)c1ccc(C)cc1, 78.0